**Calculated geometry (isolated molecules, Å, at the energy minimum)**

24
C6H11F2N3O2
C -1.626 3.276 0.168
H -1.078 2.722 -1.805
H -0.633 3.241 0.613
H -1.163 -2.342 0.669
C -1.776 2.385 -1.041
C 3.136 -2.558 0.696
H -0.256 -1.493 -1.222
H -2.794 2.478 -1.412
H -1.030 -0.959 1.518
C -0.122 -0.928 -0.295
H 3.200 -3.022 1.678
C 1.682 -2.415 0.329
H 1.854 -0.368 0.095
N -1.192 -1.333 0.590
F -1.903 4.555 -0.187
C -0.235 0.557 -0.640
H 3.608 -3.226 -0.020
O 0.947 -3.380 0.183
N -1.500 1.008 -0.719
F -2.531 2.913 1.117
O 0.750 1.248 -0.853
H 3.663 -1.608 0.714
H -2.220 0.393 -0.375
N 1.218 -1.144 0.201
SMILES: CC(=O)N[C@@H](N)C(=O)NCC(F)F

27
C7H13N3O4
O -0.886 -0.857 -0.529
C -0.327 -1.575 2.527
N -0.289 1.404 -1.779
H 0.055 -0.759 3.143
C -1.290 2.755 -3.534
H -1.796 -3.158 4.862
C 0.827 0.704 -1.183
H 1.218 2.101 0.230
H 0.268 -2.780 0.856
H 1.588 -2.382 1.945
H -1.188 0.960 -1.664
C -0.064 2.253 -2.817
H -1.237 -1.215 2.048
N 1.741 1.524 -0.417
O -1.636 -2.376 4.320
N 1.065 -0.881 0.623
C -0.679 -2.717 3.434
O 1.067 2.583 -3.140
C 0.690 -1.991 1.475
H -2.194 2.642 -2.940
H -1.404 2.190 -4.458
H 1.419 0.237 -1.975
H 2.207 2.151 -1.061
H -1.144 3.799 -3.793
O -0.181 -3.812 3.405
H 1.931 -0.382 0.747
C 0.239 -0.418 -0.326
SMILES: CC(=O)N[C@@H](N)C(=O)NCCC(=O)O

26
C6H14N4O2
H -4.601 -0.400 -0.080
C -2.635 -0.502 0.754
H -3.303 -0.058 -1.225
N -3.703 1.554 0.020
H 1.359 0.616 1.336
H 0.611 1.207 -1.400
N -1.342 0.116 0.579
O 3.685 0.962 0.076
H 3.963 -2.209 -0.739
H -2.522 -1.570 0.579
C -3.640 0.110 -0.202
N 2.079 -0.599 -0.187
O -0.124 -1.805 0.613
H -1.296 1.110 0.407
N 0.779 1.461 -0.434
H -4.204 1.759 0.874
H 4.830 -0.903 -1.568
H -4.202 2.012 -0.729
H -2.978 -0.367 1.784
C 3.372 -0.187 -0.203
H 1.608 2.041 -0.417
C 4.389 -1.216 -0.623
C -0.203 -0.585 0.518
C 1.054 0.273 0.343
H 5.181 -1.241 0.121
H 1.846 -1.580 -0.197
SMILES: CC(=O)N[C@@H](N)C(=O)NCCN

25
C6H13N3O3
H -2.087 -2.131 3.114
N 0.516 1.145 -1.134
O 2.961 3.830 -0.771
H 2.671 2.031 0.240
O 0.218 0.956 1.108
N -1.018 -1.039 -1.553
C 2.534 2.478 -0.747
C -0.364 -0.930 -0.267
H 0.904 2.962 -2.052
C 1.056 2.487 -1.085
H 3.865 3.871 -0.459
H 3.076 1.879 -1.484
N -1.172 -1.284 0.877
H 0.507 -1.589 -0.307
C -2.266 -2.881 2.347
H -1.213 -2.019 -1.718
C -1.539 -2.579 1.063
H 0.521 3.057 -0.328
H -1.953 -3.858 2.702
H -1.910 -0.559 -1.523
O -1.329 -3.432 0.212
H -3.334 -2.920 2.141
C 0.145 0.492 -0.021
H 0.343 0.672 -2.006
H -1.133 -0.639 1.652
SMILES: CC(=O)N[C@@H](N)C(=O)NCCO

23
C5H12N4O2
C 2.040 -1.879 2.781
H 1.265 -1.546 3.468
H 0.281 -2.394 -1.130
H 0.411 -0.151 1.740
N 0.631 -0.877 1.074
H -0.706 3.239 -2.600
H 1.237 -0.361 -0.846
C 0.311 -0.571 -0.302
H 2.320 -2.904 3.002
C 1.601 -1.791 1.343
C -0.511 0.718 -0.290
H -0.676 3.510 -0.987
O -0.438 1.514 0.639
N -0.365 -1.619 -1.034
O 2.080 -2.492 0.464
N -1.270 0.912 -1.379
H -1.288 0.167 -2.057
C -2.047 2.137 -1.538
H -1.153 -1.957 -0.494
H -2.626 2.286 -0.630
H -2.732 1.972 -2.366
N -1.284 3.334 -1.776
H 2.918 -1.248 2.915
SMILES: CC(=O)N[C@@H](N)C(=O)NCN

26
C6H13N3O3S
N 1.357 -0.514 -1.309
N -0.294 0.300 1.767
H 1.570 0.462 -1.442
C 0.178 0.482 0.518
C 2.342 -0.935 -3.494
H 1.683 -0.802 -4.350
O 0.382 1.576 0.012
H 3.063 -1.708 -3.745
C 0.419 -0.817 -0.251
C -2.841 1.807 0.986
C -0.695 1.394 2.591
H -0.537 -1.111 -0.697
H 1.746 -1.746 0.966
H -2.355 2.725 0.660
H -3.920 1.888 0.888
H -0.298 2.324 2.187
H 2.860 -0.000 -3.294
H 0.790 -2.751 0.109
H -0.357 1.249 3.615
O 1.016 -2.518 -2.281
S -2.512 1.530 2.725
H -0.441 -0.651 2.070
C 1.514 -1.404 -2.326
O -2.986 0.159 3.035
H -2.480 0.951 0.420
N 0.797 -1.889 0.639
SMILES: CC(=O)N[C@@H](N)C(=O)NC[S@@](C)=O